Conformers, computed (isolated molecules, atoms numbered as in the SMILES, hydrogens last, machine-learned potential, ±0.4 kJ/mol)

N#Cc1ccc(/C=C\OC[SiH3])cc1

conformer: shape | relative energy (kJ/mol)
1: C5-C6-C7-C8 2°; C7-C8-O9-C10 179°; C8-O9-C10-Si11 -179° | 0.0
2: C5-C6-C7-C8 -2°; C7-C8-O9-C10 177°; C8-O9-C10-Si11 175° | 0.1
3: C5-C6-C7-C8 -179°; C7-C8-O9-C10 171°; C8-O9-C10-Si11 -83° | 3.5

C=CCC[C@H](Cl)OC

1: C1-C2-C3-C4 -118°; C2-C3-C4-C5 63°; C3-C4-C5-Cl6 -176°; C4-C5-O7-C8 -169° | 0.0
2: C1-C2-C3-C4 -118°; C2-C3-C4-C5 -179°; C3-C4-C5-Cl6 -174°; C4-C5-O7-C8 -171° | 2.7
3: C1-C2-C3-C4 -117°; C2-C3-C4-C5 -178°; C3-C4-C5-Cl6 67°; C4-C5-O7-C8 -170° | 3.0
4: C1-C2-C3-C4 118°; C2-C3-C4-C5 176°; C3-C4-C5-Cl6 66°; C4-C5-O7-C8 -170° | 3.2
5: C1-C2-C3-C4 1°; C2-C3-C4-C5 179°; C3-C4-C5-Cl6 -175°; C4-C5-O7-C8 -170° | 3.5

C#C[C@]1(C(=O)OC)C[C@H]2CC[C@@H](C(C)C)[C@H]21

1: C2-C3-C4-O5 -143°; C3-C4-O6-C7 178°; C11-C12-C13-C14 177° | 0.0
2: C2-C3-C4-O5 35°; C3-C4-O6-C7 -178°; C11-C12-C13-C14 -61° | 7.8